Tautomeric equilibria (calculated, isolated molecules, 298.15 K, ±1.9 kJ/mol)

tautomer A,tautomer B,ΔH (A to B) (kJ/mol),ΔG (A to B) (kJ/mol)
C=C1C=C(CO)NC(c2ccccc2)=N1,Cc1cc(CO)nc(-c2ccccc2)n1,-91.2,-93.4
C=C1C=C(CO)N=C(c2ccccc2)N1,Cc1cc(CO)nc(-c2ccccc2)n1,-83.0,-85.4
CC(=O)C(N)C(O)=NCO,CC(=O)C(N)C(=O)NCO,-62.7,-61.3
CC(=O)C(=N)C(O)NCO,CC(=O)C(N)C(=O)NCO,-111.0,-110.7
CC(=O)C(N)=C(O)NCO,CC(=O)C(N)C(=O)NCO,-55.1,-59.4
C=C(O)C(N)C(=O)NCO,CC(=O)C(N)C(=O)NCO,-51.8,-56.0